# Proton affinities of C#CCC(=O)OCC(C)=O, calculated (isolated molecules, 298.15 K, ±2 kJ/mol)

ion formed: atom, proton affinity (kJ/mol)
- C#CCC(=[OH+])OCC(C)=O: O, 846
- C#CCC(=O)OCC(C)=[OH+]: O, 837
- C#CCC(=O)[OH+]CC(C)=O: O, 762